**Interaction energies (computed, gas phase, molecules kept rigid in the shapes that they have in contact, zero with the same shapes far apart, ±0.4 kJ/mol)**

**C=CC(C)(C)C and methylamine, CN, C···N**

{"distance_angstrom": 3.09, "energy_kj_per_mol": -7.4}
{"distance_angstrom": 3.29, "energy_kj_per_mol": -12.4}
{"distance_angstrom": 3.49, "energy_kj_per_mol": -13.6}
{"distance_angstrom": 3.69, "energy_kj_per_mol": -12.9}
{"distance_angstrom": 3.89, "energy_kj_per_mol": -11.5}
{"distance_angstrom": 4.19, "energy_kj_per_mol": -9.0}
{"distance_angstrom": 4.49, "energy_kj_per_mol": -6.8}
{"distance_angstrom": 4.99, "energy_kj_per_mol": -4.1}
{"distance_angstrom": 5.49, "energy_kj_per_mol": -2.5}
{"distance_angstrom": 6.49, "energy_kj_per_mol": -0.9}
{"distance_angstrom": 7.49, "energy_kj_per_mol": -0.5}
{"distance_angstrom": 9.49, "energy_kj_per_mol": -0.1}

**C=C/C=C/CC and pyridine, c1ccncc1, C···C**

{"distance_angstrom": 2.97, "energy_kj_per_mol": -8.5}
{"distance_angstrom": 3.17, "energy_kj_per_mol": -15.8}
{"distance_angstrom": 3.37, "energy_kj_per_mol": -17.5}
{"distance_angstrom": 3.57, "energy_kj_per_mol": -16.7}
{"distance_angstrom": 3.77, "energy_kj_per_mol": -14.8}
{"distance_angstrom": 4.07, "energy_kj_per_mol": -11.6}
{"distance_angstrom": 4.37, "energy_kj_per_mol": -8.8}
{"distance_angstrom": 4.87, "energy_kj_per_mol": -5.4}
{"distance_angstrom": 5.37, "energy_kj_per_mol": -3.3}
{"distance_angstrom": 6.37, "energy_kj_per_mol": -1.3}
{"distance_angstrom": 7.37, "energy_kj_per_mol": -0.6}
{"distance_angstrom": 9.37, "energy_kj_per_mol": -0.2}

**phenol, Oc1ccccc1 and sulfur dioxide, O=S=O, C···S**

{"distance_angstrom": 2.81, "energy_kj_per_mol": -10.6}
{"distance_angstrom": 3.01, "energy_kj_per_mol": -17.9}
{"distance_angstrom": 3.21, "energy_kj_per_mol": -19.7}
{"distance_angstrom": 3.41, "energy_kj_per_mol": -18.7}
{"distance_angstrom": 3.61, "energy_kj_per_mol": -16.6}
{"distance_angstrom": 3.91, "energy_kj_per_mol": -13.1}
{"distance_angstrom": 4.21, "energy_kj_per_mol": -10.0}
{"distance_angstrom": 4.71, "energy_kj_per_mol": -6.3}
{"distance_angstrom": 5.21, "energy_kj_per_mol": -3.9}
{"distance_angstrom": 6.21, "energy_kj_per_mol": -1.8}
{"distance_angstrom": 7.21, "energy_kj_per_mol": -0.9}
{"distance_angstrom": 9.21, "energy_kj_per_mol": -0.3}

**C[C@@H](Cl)N=O and bromomethane, CBr, C···Br**

{"distance_angstrom": 3.44, "energy_kj_per_mol": -6.5}
{"distance_angstrom": 3.64, "energy_kj_per_mol": -12.9}
{"distance_angstrom": 3.84, "energy_kj_per_mol": -14.3}
{"distance_angstrom": 4.04, "energy_kj_per_mol": -13.5}
{"distance_angstrom": 4.24, "energy_kj_per_mol": -11.9}
{"distance_angstrom": 4.54, "energy_kj_per_mol": -9.3}
{"distance_angstrom": 4.84, "energy_kj_per_mol": -7.1}
{"distance_angstrom": 5.34, "energy_kj_per_mol": -4.5}
{"distance_angstrom": 5.84, "energy_kj_per_mol": -3.0}
{"distance_angstrom": 6.84, "energy_kj_per_mol": -1.5}
{"distance_angstrom": 7.84, "energy_kj_per_mol": -0.8}
{"distance_angstrom": 9.84, "energy_kj_per_mol": -0.4}

**C=C[N+](=O)[O-] and ethanol, CCO, O···H**

{"distance_angstrom": 1.65, "energy_kj_per_mol": -9.8}
{"distance_angstrom": 1.85, "energy_kj_per_mol": -23.2}
{"distance_angstrom": 2.05, "energy_kj_per_mol": -26.1}
{"distance_angstrom": 2.25, "energy_kj_per_mol": -24.5}
{"distance_angstrom": 2.45, "energy_kj_per_mol": -21.3}
{"distance_angstrom": 2.75, "energy_kj_per_mol": -16.2}
{"distance_angstrom": 3.05, "energy_kj_per_mol": -11.9}
{"distance_angstrom": 3.55, "energy_kj_per_mol": -7.2}
{"distance_angstrom": 4.05, "energy_kj_per_mol": -4.5}
{"distance_angstrom": 5.05, "energy_kj_per_mol": -2.1}
{"distance_angstrom": 6.05, "energy_kj_per_mol": -1.2}
{"distance_angstrom": 8.05, "energy_kj_per_mol": -0.5}

**O=CCC(O)O and formamide, NC=O, C···O**

{"distance_angstrom": 2.43, "energy_kj_per_mol": -26.0}
{"distance_angstrom": 2.63, "energy_kj_per_mol": -39.7}
{"distance_angstrom": 2.83, "energy_kj_per_mol": -43.0}
{"distance_angstrom": 3.03, "energy_kj_per_mol": -41.0}
{"distance_angstrom": 3.23, "energy_kj_per_mol": -36.7}
{"distance_angstrom": 3.53, "energy_kj_per_mol": -29.1}
{"distance_angstrom": 3.83, "energy_kj_per_mol": -22.4}
{"distance_angstrom": 4.33, "energy_kj_per_mol": -14.3}
{"distance_angstrom": 4.83, "energy_kj_per_mol": -9.4}
{"distance_angstrom": 5.83, "energy_kj_per_mol": -4.4}
{"distance_angstrom": 6.83, "energy_kj_per_mol": -2.4}
{"distance_angstrom": 8.83, "energy_kj_per_mol": -1.0}